Conformers of C#C[C@@H]1C[C@H](SC)OC1=O, calculated (gas phase, atoms numbered as in the SMILES, hydrogens last, from a machine-learned potential, ±0.1 kcal/mol):

conformer  shape              ΔE (kcal/mol)
1          C4-C5-S6-C7 175°   0.00
2          C4-C5-S6-C7 -179°  0.40
3          C4-C5-S6-C7 -60°   0.66
4          C4-C5-S6-C7 70°    3.41
5          C4-C5-S6-C7 74°    3.62